Bond strengths, calculated (isolated molecules, 298.15 K, from a machine-learned potential, ±0.5 kcal/mol)

**CCc1cc(CN)[nH]n1**

bond: radicals formed, bond dissociation enthalpy (kcal/mol)
C-H: CCc1[c]c(CN)[nH]n1 + [H], 120.0
C-C: [CH2]C + NCc1c[c]n[nH]1, 107.7
C-C: CCc1c[c][nH]n1 + [CH2]N, 103.8
N-H: CCC1=N[N]C(CN)=C1 + [H], 103.7
C-H: [CH2]Cc1cc(CN)[nH]n1 + [H], 101.5
N-H: CCc1cc(C[NH])[nH]n1 + [H], 100.2
C-H: C[CH]c1cc(CN)[nH]n1 + [H], 89.4
C-H: CCc1cc([CH]N)[nH]n1 + [H], 83.6
C-C: [CH3] + [CH2]c1cc(CN)[nH]n1, 79.4
C-N: [CH2]c1cc(CC)n[nH]1 + [NH2], 74.2

**CCc1cc(CN)n[nH]1**

C-H: CCc1[c]c(CN)n[nH]1 + [H], 120.0
C-C: [CH2]C + NCc1c[c][nH]n1, 109.1
N-H: CCC1=CC(CN)=N[N]1 + [H], 102.2
C-H: [CH2]Cc1cc(CN)n[nH]1 + [H], 101.3
C-C: CCc1c[c]n[nH]1 + [CH2]N, 100.7
N-H: CCc1cc(C[NH])n[nH]1 + [H], 100.3
C-H: C[CH]c1cc(CN)n[nH]1 + [H], 87.0
C-H: CCc1cc([CH]N)n[nH]1 + [H], 81.1
C-C: [CH3] + [CH2]c1cc(CN)n[nH]1, 77.1
C-N: [CH2]c1cc(CC)[nH]n1 + [NH2], 74.8

**CCc1cc(CO)n[nH]1**

C-H: CCc1[c]c(CO)n[nH]1 + [H], 120.5
C-C: [CH2]C + OCc1c[c][nH]n1, 110.1
O-H: CCc1cc(C[O])n[nH]1 + [H], 106.2
C-C: CCc1c[c]n[nH]1 + [CH2]O, 105.5
N-H: CCC1=CC(CO)=N[N]1 + [H], 103.5
C-H: [CH2]Cc1cc(CO)n[nH]1 + [H], 102.2
C-H: C[CH]c1cc(CO)n[nH]1 + [H], 87.6
C-O: [CH2]c1cc(CC)[nH]n1 + [OH], 83.8
C-H: CCc1cc([CH]O)n[nH]1 + [H], 83.3
C-C: [CH3] + [CH2]c1cc(CO)n[nH]1, 77.8

**CCc1cc(Cc2ccccc2)[nH]n1**

C-H: CCc1[c]c(Cc2ccccc2)[nH]n1 + [H], 120.0
C-H: CCc1cc(Cc2cc[c]cc2)[nH]n1 + [H], 113.0
C-H: CCc1cc(Cc2[c]cccc2)[nH]n1 + [H], 112.7
C-H: CCc1cc(Cc2c[c]ccc2)[nH]n1 + [H], 112.7
C-C: [CH2]C + [c]1cc(Cc2ccccc2)[nH]n1, 107.7
N-H: CCC1=N[N]C(Cc2ccccc2)=C1 + [H], 102.5
C-H: [CH2]Cc1cc(Cc2ccccc2)[nH]n1 + [H], 101.5
C-C: CCc1c[c][nH]n1 + [CH2]c1ccccc1, 98.3
C-C: [CH2]c1cc(CC)n[nH]1 + [c]1ccccc1, 90.7
C-H: C[CH]c1cc(Cc2ccccc2)[nH]n1 + [H], 89.0
C-H: CCc1cc([CH]c2ccccc2)[nH]n1 + [H], 81.9
C-C: [CH3] + [CH2]c1cc(Cc2ccccc2)[nH]n1, 79.5

**CCc1cc(N(C)C)n[nH]1**

C-H: CCc1[c]c(N(C)C)n[nH]1 + [H], 119.8
C-C: [CH2]C + CN(C)c1c[c][nH]n1, 109.2
C-H: [CH2]Cc1cc(N(C)C)n[nH]1 + [H], 101.2
C-N: CCc1c[c]n[nH]1 + C[N]C, 101.1
C-H: [CH2]N(C)c1cc(CC)[nH]n1 + [H], 91.1
N-H: CCC1=CC(N(C)C)=N[N]1 + [H], 88.2
C-H: C[CH]c1cc(N(C)C)n[nH]1 + [H], 86.8
C-C: [CH3] + [CH2]c1cc(N(C)C)n[nH]1, 76.8
C-N: CCc1cc([N]C)n[nH]1 + [CH3], 70.8

**CCc1cc(NC(C)=O)[nH]n1**

C-H: CCc1[c]c(NC(C)=O)[nH]n1 + [H], 120.3
C-N: CCc1c[c][nH]n1 + CC([NH])=O, 117.9
C-C: [CH2]C + CC(=O)Nc1c[c]n[nH]1, 108.0
C-H: [CH2]Cc1cc(NC(C)=O)[nH]n1 + [H], 101.4
C-H: [CH2]C(=O)Nc1cc(CC)n[nH]1 + [H], 97.8
N-H: CCC1=N[N]C(NC(C)=O)=C1 + [H], 95.8
C-C: CCc1cc(N[C]=O)[nH]n1 + [CH3], 90.8
N-H: CCc1cc([N]C(C)=O)[nH]n1 + [H], 90.0
C-H: C[CH]c1cc(NC(C)=O)[nH]n1 + [H], 89.5
C-N: CCc1cc([NH])[nH]n1 + C[C]=O, 79.7
C-C: [CH3] + [CH2]c1cc(NC(C)=O)[nH]n1, 79.6

**CCc1cc(S)[nH]n1**

C-H: CCc1[c]c(S)[nH]n1 + [H], 120.7
C-C: [CH2]C + Sc1c[c]n[nH]1, 108.0
C-H: [CH2]Cc1cc(S)[nH]n1 + [H], 101.7
N-H: CCC1=N[N]C(S)=C1 + [H], 96.9
C-S: CCc1c[c][nH]n1 + [SH], 94.0
C-H: C[CH]c1cc(S)[nH]n1 + [H], 89.2
C-C: [CH3] + [CH2]c1cc(S)[nH]n1, 79.9
S-H: CCc1cc([S])[nH]n1 + [H], 75.5

**CCc1cc[nH]n1**

C-H: CCc1[c]c[nH]n1 + [H], 120.2
C-H: CCc1c[c][nH]n1 + [H], 119.0
C-C: [CH2]C + [c]1cc[nH]n1, 108.0
N-H: CCC1=N[N]C=C1 + [H], 105.5
C-H: [CH2]Cc1cc[nH]n1 + [H], 101.4
C-H: C[CH]c1cc[nH]n1 + [H], 89.6
C-C: [CH3] + [CH2]c1cc[nH]n1, 79.6